Computed forces (±0.9 kJ/mol/Å), one bond to hydrogen stretched or pressed. Atoms in the order of the SMILES, hydrogens last

molecule                       bond     relaxed length (Å)  length (Å)  force on H, away from its neighbour (kJ/mol/Å)  energy above the relaxed shape (kJ/mol)
C=CC[C@@H]1CC[C@H](c2cccs2)C1  C1–H14   1.079               0.993       376.6                                           15.0
COc1ccc(CSSCOC(F)(F)F)cc1      C7–H23   1.087               1.196       -254.3                                          15.3
C=C/C=C(/C(=O)CCl)[Si](C)(C)C  C1–H13   1.083               1.191       -269.3                                          16.3
CC(C)(C)/C(O)=C/C(=O)Cc1ccco1  C13–H30  1.074               1.182       -279.6                                          16.6
CO[C@@H]1CC[C@H](C(C)(C)C)C1   C10–H27  1.092               1.420       -425.4                                          94.6
C#CC/C(CC#CC)=N\O              C5–H14   1.089               1.003       356.4                                           14.1